Bond strengths (computed, gas phase, 298.15 K, ±2 kJ/mol):

**CCOCOc1nnn(P(C)C)c1CS**

| bond | radicals formed | bond dissociation enthalpy (kJ/mol) |
| --- | --- | --- |
| C-S | [CH2]c1c(OCOCC)nnn1P(C)C + [SH] | 260 |
| C-O | [CH2]OCC + CP(C)n1nnc([O])c1CS | 272 |
| C-P | CCOCOc1nnn([P]C)c1CS + [CH3] | 313 |
| N-P | CCOCOC1=C(CS)[N]N=N1 + C[P]C | 316 |
| C-O | [CH2]C + CP(C)n1nnc(OC[O])c1CS | 358 |
| S-H | CCOCOc1nnn(P(C)C)c1C[S] + [H] | 358 |
| C-H | CCOCOc1nnn(P(C)C)c1[CH]S + [H] | 361 |
| C-C | [CH3] + [CH2]OCOc1nnn(P(C)C)c1CS | 372 |
| C-O | CC[O] + [CH2]Oc1nnn(P(C)C)c1CS | 380 |
| C-H | C[CH]OCOc1nnn(P(C)C)c1CS + [H] | 401 |
| C-H | CCO[CH]Oc1nnn(P(C)C)c1CS + [H] | 418 |
| C-H | [CH2]P(C)n1nnc(OCOCC)c1CS + [H] | 418 |
| C-H | [CH2]COCOc1nnn(P(C)C)c1CS + [H] | 428 |
| C-O | CCOC[O] + CP(C)n1nn[c]c1CS | 449 |
| C-C | CCOCOc1[c]n(P(C)C)nn1 + [CH2]S | 456 |

**CO[SiH2]C(=O)OC**

| bond | radicals formed | bond dissociation enthalpy (kJ/mol) |
| --- | --- | --- |
| C-O | CO[SiH2]C([O])=O + [CH3] | 288 |
| C-Si | CO[SiH2] + CO[C]=O | 359 |
| Si-H | CO[SiH]C(=O)OC + [H] | 384 |
| C-O | CO[SiH2][C]=O + C[O] | 389 |
| C-O | [CH3] + COC(=O)[SiH2][O] | 401 |
| C-H | [CH2]O[SiH2]C(=O)OC + [H] | 409 |
| C-H | [CH2]OC(=O)[SiH2]OC + [H] | 415 |
| O-Si | C[O] + COC(=O)[SiH2] | 475 |